Enthalpies of isomers (calculated, gas phase, 298.15 K)

C7H12N2O4S (±0.03 eV)

isomer	relative enthalpy (eV)
CS(=O)(=O)N1CC[C@H](C(N)=O)CC1=O	0.000
CC(=O)N[C@H]1CC(=O)N(S(C)(=O)=O)C1	0.131
CN(C)[C@H]1C(=O)NC(=O)[C@@H]1S(C)(=O)=O	0.650
CC(=O)NN1C[C@H](S(C)(=O)=O)CC1=O	0.956
CS(=O)(=O)CNC(=O)[C@H](C#N)CCO	1.001
CNc1cocc1C[C@H](O)S(N)(=O)=O	1.731

C5H6F4 (±0.008 eV)

isomer	relative enthalpy (eV)
FC/C=C/CC(F)(F)F	0.000
FC/C=C\CC(F)(F)F	0.063

C7H6ClN3O2 (±0.01 eV)

isomer	relative enthalpy (eV)
C#C[C@](Cl)(/C=N/O)c1nc(N)co1	0.000
C#C[C@](Cl)(/C=N\O)c1nc(N)co1	0.091

C6H13NO3 (±0.02 eV)

isomer	relative enthalpy (eV)
CC(=O)OC[C@H](O)CCN	0.000
COC(=O)C[C@H](N)CCO	0.067
COC[C@H](CN)CC(=O)O	0.163
COC(=O)[C@H](CN)CCO	0.225

C11H15N9O4 (±0.04 eV)

isomer	relative enthalpy (eV)
O=C(CCO[C@H]1OCC[C@@H](Nc2nn[nH]n2)O1)Nc1cnncn1	0.000
O=C(Nc1cnn(C(=O)[C@H](NO)c2cnoc2)n1)N[C@@H]1CNCN1	1.500
CC(=O)c1noc(/N=N/c2nnc([C@H](NO)N(C)C)n2C(C)=O)n1	3.338

C12H24N2OS (±0.011 eV)

isomer	relative enthalpy (eV)
CS[C@H]1CC[C@@H]2CC[C@@H](OCNN)C[C@H]2C1	0.000
CS[C@H]1CC[C@@H]2CC[C@H](OCNN)C[C@H]2C1	0.044
CS[C@H]1CC[C@H]2CC[C@H](OCNN)C[C@@H]2C1	0.270
CS[C@H]1CC[C@H]2CC[C@@H](OCNN)C[C@@H]2C1	0.277